Conformers (calculated, isolated molecules, atoms numbered as in the SMILES, hydrogens last, ±0.1 kcal/mol)

**C#C[C@H]1CC[C@H]2[C@H]([C@@H]1OC)[C@](C)(Cl)C[C@H]2C**

| conformer | shape | ΔE (kcal/mol) |
| --- | --- | --- |
| 1 | C7-C8-O9-C10 131°; C2 on C3 equatorial; C15 on C6 equatorial; C11 on C7 equatorial; O9 on C8 equatorial | 0.00 |
| 2 | C7-C8-O9-C10 -72°; C2 on C3 equatorial; C15 on C6 equatorial; C11 on C7 equatorial; O9 on C8 equatorial | 2.20 |
| 3 | C7-C8-O9-C10 157° | 4.39 |

**C#C[C@H]1CC[C@H]2[C@@H]([C@@H]1OC)[C@@](C)(Cl)C[C@@H]2C**

| conformer | shape | ΔE (kcal/mol) |
| --- | --- | --- |
| 1 | C7-C8-O9-C10 150°; C2 on C3 axial; C15 on C6 axial; C11 on C7 equatorial; O9 on C8 axial | 0.00 |
| 2 | C7-C8-O9-C10 87°; C2 on C3 equatorial; C15 on C6 equatorial; C11 on C7 axial; O9 on C8 equatorial | 2.78 |
| 3 | C7-C8-O9-C10 153° | 2.88 |